## Reaction energies (computed, isolated molecules, 298.15 K, machine-learned potential, ±0.6 kcal/mol)

reaction: type, ΔH (kcal/mol), ΔG (kcal/mol)
CC(=O)NCC(N)CBr + methane (C) -> ethane (CC) + NC(CBr)CNC=O: exchange of groups with methane, 8.4, 8.4
CC(=O)NCC(N)CBr + ammonia (N) -> CC(=O)NCC(N)CN + hydrogen bromide (Br): exchange of bromine for amino, 3.6, 5.0
CC(=O)NCC(N)CBr -> C=C(N)CNC(C)=O + hydrogen bromide (Br): loss of hydrogen bromide, 10.8, 0.4
CC(=O)NCC(N)CBr + hydrogen chloride (Cl) -> CC(=O)NCC(N)CCl + hydrogen bromide (Br): exchange of bromine for chlorine, 1.7, 1.7